**Reaction enthalpies from bond strengths (computed, isolated molecules, 298.15 K, bond dissociation enthalpies in kcal/mol, from a machine-learned potential, ±0.5 kcal/mol)**

CS(=O)(=O)CCCF + hydrogen, [H][H] → hydrogen fluoride, F + CCCS(C)(=O)=O: ΔH -20.7 kcal/mol
  broken: F-C in CS(=O)(=O)CCCF 113.3, H-H in hydrogen, [H][H] 104.1
  formed: F-H in hydrogen fluoride, F 136.3, C-H in CCCS(C)(=O)=O 101.8

CS(=O)(=O)CCCO + methane, C → dimethyl sulfone, CS(C)(=O)=O + 1-propanol, CCCO: ΔH 5.5 kcal/mol
  broken: S-C in CS(=O)(=O)CCCO 74.6, C-H in methane, C 104.7
  formed: S-C in dimethyl sulfone, CS(C)(=O)=O 72.3, C-H in 1-propanol, CCCO 101.5

CS(=O)(=O)OCCCCc1ccccc1 + hydrogen peroxide, OO → O=S(=O)(O)OCCCCc1ccccc1 + methanol, CO: ΔH -59.2 kcal/mol
  broken: S-C in CS(=O)(=O)OCCCCc1ccccc1 78.3, O-O in hydrogen peroxide, OO 50.1
  formed: S-O in O=S(=O)(O)OCCCCc1ccccc1 95.8, C-O in methanol, CO 91.8

CS(=O)CCCBr + water, O → CS(=O)C(O)CCBr + hydrogen, [H][H]: ΔH 15.9 kcal/mol
  broken: C-H in CS(=O)CCCBr 98.8, O-H in water, O 118.6
  formed: C-O in CS(=O)C(O)CCBr 97.4, H-H in hydrogen, [H][H] 104.1

CS(=O)CCCC1CC1 + ammonia, N → CS(=O)CN + ethylcyclopropane, CCC1CC1: ΔH 8.1 kcal/mol
  broken: C-C in CS(=O)CCCC1CC1 89.9, N-H in ammonia, N 107.2
  formed: C-N in CS(=O)CN 87.6, C-H in ethylcyclopropane, CCC1CC1 101.4

CS(=O)CCCC=O + methane, C → CC(C=O)CCS(C)=O + hydrogen, [H][H]: ΔH 11.6 kcal/mol
  broken: C-H in CS(=O)CCCC=O 91.8, C-H in methane, C 104.7
  formed: C-C in CC(C=O)CCS(C)=O 80.8, H-H in hydrogen, [H][H] 104.1

CS(=O)CCCc1ccc(C(F)(F)F)cc1 + bromine, BrBr → CS(=O)CCCBr + FC(F)(F)c1ccc(Br)cc1: ΔH -2.8 kcal/mol
  broken: C-C in CS(=O)CCCc1ccc(C(F)(F)F)cc1 104.7, Br-Br in bromine, BrBr 46.0
  formed: C-Br in CS(=O)CCCBr 71.7, C-Br in FC(F)(F)c1ccc(Br)cc1 81.8